Calculated electron affinities of radicals (gas phase, 298.15 K, from a machine-learned potential, ±2 kJ/mol)

radical: anion | electron affinity (kJ/mol)
C=CCCC(=O)[CH]O: C=CCCC(=O)[CH-]O | 148
[CH2]C(=O)NCC(=O)CC=C: C=CCC(=O)CNC([CH2-])=O | 182
C=CCC(=O)[CH]F: C=CCC(=O)[CH-]F | 183
C=CCC(=O)[CH]NC(C)=O: C=CCC(=O)[CH-]NC(C)=O | 188
CC#C[CH]C(=O)CCOC: CC#C[CH-]C(=O)CCOC | 197
C=C[CH]C(=O)CF: C=C[CH-]C(=O)CF | 200
CC#CCC(=O)[CH]COC: CC#CCC(=O)[CH-]COC | 205
C=C[CH]C(=O)CP(=O)(OC)OC: C=C[CH-]C(=O)CP(=O)(OC)OC | 209
C=CC[CH]C(=O)CO: C=CC[CH-]C(=O)CO | 213
C=CCCC(=O)[CH]CO: C=CCCC(=O)[CH-]CO | 219
C=C[CH]C(=O)CNC(C)=O: C=C[CH-]C(=O)CNC(C)=O | 219
C=CC[CH]C(=O)CCO: C=CC[CH-]C(=O)CCO | 222
C=CCCC(=O)C[O]: C=CCCC(=O)C[O-] | 233
C=C[CH]C(=O)C[N+](=O)[O-]: C=C[CH-]C(=O)C[N+](=O)[O-] | 236
C=C[CH]C(=O)CS(C)(=O)=O: C=C[CH-]C(=O)CS(C)(=O)=O | 238
C=CCCC(=O)CC[O]: C=CCCC(=O)CC[O-] | 240
[CH2]S(=O)(=O)CC(=O)CC=C: C=CCC(=O)CS([CH2-])(=O)=O | 246
C=CCC(=O)[CH]P(=O)(OC)OC: C=CCC(=O)[CH-]P(=O)(OC)OC | 280
C=CCC(=O)C[N]C(C)=O: C=CCC(=O)C[N-]C(C)=O | 306
C=CCC(=O)[CH]S(C)(=O)=O: C=CCC(=O)[CH-]S(C)(=O)=O | 316